Proton affinities, computed (isolated molecules, 298.15 K, ±0.6 kcal/mol):

**CC(C)CC(=O)c1cccc(CO)c1**

ion formed: atom, proton affinity (kcal/mol)
CC(C)CC(=[OH+])c1cccc(CO)c1: O, 211.7
CC(C)CC(=O)c1cccc(C[OH2+])c1: O, 190.4

**CC(C)(C)c1cccc(S(=O)(=O)NC[N+](=O)[O-])c1**

CC(C)(C)c1cccc(S(=O)(=[OH+])NC[N+](=O)[O-])c1: O, 195.2

**N#CCC1=NOCC1**

N#CCC1=[NH+]OCC1: N, 201.4
[NH+]#CCC1=NOCC1: N, 188.8
N#CCC1=N[OH+]CC1: O, 182.2